## Computed geometry (isolated molecules, Å, at the energy minimum)

30
C9H17N3O
H 0.060 3.086 0.354
C -2.526 -0.035 0.552
H 0.244 -2.007 0.590
C 0.493 2.411 1.095
H 2.115 -2.550 -0.916
H 1.086 3.004 1.792
H 2.499 -0.844 -1.104
H -1.693 -1.182 2.004
H 1.127 -1.596 -3.027
H 0.634 0.575 -2.406
N -1.789 -0.541 -0.602
H 0.124 -0.024 2.539
N -0.013 -0.138 -2.095
C 1.680 -1.548 -0.930
C 0.334 0.126 0.392
H -3.463 -0.581 0.642
H 1.695 1.589 -0.538
H -0.104 -2.203 -1.927
C 0.661 -1.436 -2.056
H -2.358 -0.493 -1.439
O -0.575 1.782 1.799
C 1.315 1.296 0.441
H -2.752 1.033 0.455
H 2.171 1.033 1.064
C 1.003 -1.243 0.401
H 1.722 -1.283 1.223
C -0.454 0.371 1.693
N -1.772 -0.200 1.774
C -0.602 0.267 -0.829
H -0.864 1.331 -0.939

Structure: C1CN[C@H]2NCN[C@@H]3OCC[C@]23C1